## Calculated isomers (isolated molecules, 298.15 K)

### C7H10BrN (±0.8 kJ/mol)

isomer	ΔH relative to the lowest isomer listed (kJ/mol)
CC#CCN(C)/C=C/Br	0
CC#CCN(C)/C=C\Br	12

### C14H11N3O3S2 (±4 kJ/mol)

isomer	ΔH relative to the lowest isomer listed (kJ/mol)
COC(=O)c1cc(C(N)=O)c2snnc2c1Cc1cccs1	0
C#Cc1sccc1O[C@H](C)S(=O)(=O)c1ccnc2n[nH]cc12	341
O=[N+]([O-])c1csc(SCc2ccc3c[nH]cc3c2/C=N/O)c1	451